Relaxed molecules, computed positions (Å). Atoms in the order of the SMILES, hydrogens last

Positions:
C1 -3.389 0.255 -1.376
C2 -2.633 0.266 -0.073
O3 -2.671 -0.662 0.714
N4 -1.903 1.394 0.209
C5 -1.475 2.334 -0.783
O6 -0.482 1.844 -1.668
C7 0.817 1.910 -1.134
O8 0.990 1.131 0.008
C9 0.964 -0.269 -0.265
C10 0.957 -1.020 1.040
C11 2.283 -0.891 1.825
C12 2.747 -2.229 1.204
C13 1.274 -2.520 0.831
H14 -3.955 -0.668 -1.431
H15 -4.070 1.104 -1.438
H16 -2.698 0.316 -2.216
H17 -1.284 1.272 0.997
H18 -1.101 3.220 -0.269
H19 -2.316 2.612 -1.409
H20 1.476 1.585 -1.942
H21 1.047 2.933 -0.832
H22 1.847 -0.529 -0.862
H23 0.072 -0.521 -0.845
H24 0.039 -0.796 1.581
H25 2.880 -0.002 1.631
H26 2.120 -0.981 2.897
H27 3.245 -2.939 1.860
H28 3.366 -2.077 0.323
H29 1.073 -2.937 -0.155
H30 0.779 -3.135 1.580

Bonds of each atom but hydrogen, with their lengths:
C1: C2 1.506, H14 1.084, H15 1.090, H16 1.089
C2: C1 1.506, O3 1.217, N4 1.373
O3: C2 1.217
N4: C2 1.373, C5 1.432, H17 1.009
C5: N4 1.432, O6 1.418, H18 1.090, H19 1.085
O6: C5 1.418, C7 1.406
C7: O6 1.406, O8 1.393, H20 1.092, H21 1.091
O8: C7 1.393, C9 1.427
C9: O8 1.427, C10 1.506, H22 1.097, H23 1.093
C10: C9 1.506, C11 1.546, C13 1.547, H24 1.089
C11: C10 1.546, C12 1.546, H25 1.088, H26 1.088
C12: C11 1.546, C13 1.547, H27 1.087, H28 1.087
C13: C10 1.547, C12 1.547, H29 1.089, H30 1.088

Double bond: C2=O3

SMILES: CC(=O)NCOCOCC1CCC1


Positions:
F1 1.627 1.956 -2.268
C2 0.770 1.758 -1.230
F3 0.817 2.884 -0.461
C4 1.193 0.552 -0.426
C5 2.605 0.702 0.129
C6 3.066 -0.611 0.747
C7 2.004 -1.216 1.617
C8 0.733 -0.809 1.614
C9 0.194 0.271 0.708
C10 -1.170 -0.096 0.171
C11 -1.387 -1.338 -0.426
C12 -2.627 -1.677 -0.951
C13 -3.668 -0.759 -0.874
Cl14 -5.219 -1.173 -1.522
C15 -3.483 0.481 -0.282
C16 -2.232 0.803 0.238
H17 -0.236 1.681 -1.639
H18 1.169 -0.295 -1.120
H19 3.288 1.014 -0.659
H20 2.602 1.485 0.889
H21 3.341 -1.322 -0.039
H22 3.970 -0.451 1.336
H23 2.297 -2.017 2.284
H24 0.020 -1.271 2.285
H25 0.083 1.191 1.292
H26 -0.577 -2.055 -0.476
H27 -2.792 -2.640 -1.412
H28 -4.304 1.180 -0.228
H29 -2.084 1.771 0.700

Bonds of each atom but hydrogen, with their lengths:
F1: C2 1.361
C2: F1 1.361, F3 1.364, C4 1.510, H17 1.089
F3: C2 1.364
C4: C2 1.510, C5 1.525, C9 1.537, H18 1.095
C5: C4 1.525, C6 1.523, H19 1.088, H20 1.091
C6: C5 1.523, C7 1.500, H21 1.095, H22 1.091
C7: C6 1.500, C8 1.335, H23 1.083
C8: C7 1.335, C9 1.509, H24 1.083
C9: C4 1.537, C8 1.509, C10 1.511, H25 1.095
C10: C9 1.511, C11 1.395, C16 1.393
C11: C10 1.395, C12 1.389, H26 1.083
C12: C11 1.389, C13 1.390, H27 1.080
C13: C12 1.390, Cl14 1.731, C15 1.386
Cl14: C13 1.731
C15: C13 1.386, C16 1.393, H28 1.080
C16: C10 1.393, C15 1.393, H29 1.083

Double bond: C7=C8
Aromatic bonds: C10:C11, C10:C16, C11:C12, C12:C13, C13:C15, C15:C16

SMILES: FC(F)[C@H]1CCC=C[C@@H]1c1ccc(Cl)cc1